## Bond strengths (computed, isolated molecules, 298.15 K, ±2 kJ/mol)

### Nc1cccnc1N

bond: radicals formed | bond dissociation enthalpy (kJ/mol)
- N-H: [NH]c1cccnc1N + [H] (hydrogen atom) | 354
- N-H: [NH]c1ncccc1N + [H] (hydrogen atom) | 366
- C-N: [NH2] (amino radical) + Nc1[c]cccn1 | 437
- C-N: Nc1[c]nccc1 + [NH2] (amino radical) | 437
- C-H: Nc1cc[c]nc1N + [H] (hydrogen atom) | 455
- C-H: Nc1[c]ccnc1N + [H] (hydrogen atom) | 471
- C-H: Nc1c[c]cnc1N + [H] (hydrogen atom) | 477

### Nc1ncccc1CO

- C-O: [CH2]c1cccnc1N + [OH] (hydroxyl radical) | 343
- C-H: Nc1ncccc1[CH]O + [H] (hydrogen atom) | 350
- N-H: [NH]c1ncccc1CO + [H] (hydrogen atom) | 390
- C-C: Nc1[c]cccn1 + [CH2]O | 422
- O-H: Nc1ncccc1C[O] + [H] (hydrogen atom) | 440
- C-N: [NH2] (amino radical) + OCc1[c]nccc1 | 444
- C-H: Nc1n[c]ccc1CO + [H] (hydrogen atom) | 450
- C-H: Nc1ncc[c]c1CO + [H] (hydrogen atom) | 469
- C-H: Nc1nc[c]cc1CO + [H] (hydrogen atom) | 479

### O=Cc1cccnc1O

- C-H: O=[C]c1cccnc1O + [H] (hydrogen atom) | 390
- O-H: [O]c1ncccc1C=O + [H] (hydrogen atom) | 416
- C-C: [CH]=O (formyl radical) + Oc1[c]cccn1 | 426
- C-H: O=Cc1cc[c]nc1O + [H] (hydrogen atom) | 448
- C-H: O=Cc1[c]ccnc1O + [H] (hydrogen atom) | 472
- C-H: O=Cc1c[c]cnc1O + [H] (hydrogen atom) | 481
- C-O: O=Cc1[c]nccc1 + [OH] (hydroxyl radical) | 488